# Calculated torsional energies of FC(F)c1ccon1 (isolated molecules, the rest relaxed at each angle, atoms numbered as in the SMILES, hydrogens last, ±0.4 kJ/mol)

F1-C2-C4-C5 angle (degrees): relative energy (kJ/mol)
- 0: 7.0
- 30: 2.4
- 60: 0.0
- 90: 2.8
- 120: 7.2
- 150: 9.5
- 180: 11.9
- 210: 9.5
- 240: 7.2
- 270: 2.8
- 300: 0.0
- 330: 2.4